# Calculated torsional profiles (isolated molecules, the rest relaxed at each angle, atoms numbered as in the SMILES, hydrogens last, from a machine-learned potential, ±0.004 eV)

## CC[C@@H]1CC(=O)OC1=O

| C1-C2-C3-C4 angle (degrees) | relative energy (eV) |
| --- | --- |
| 0 | 0.183 |
| 60 | 0.008 |
| 120 | 0.205 |
| 180 | 0.037 |
| 240 | 0.129 |
| 300 | 0.000 |

## O=C1C[C@@H](CCl)C(=O)O1

| C3-C4-C5-Cl6 angle (degrees) | relative energy (eV) |
| --- | --- |
| 0 | 0.193 |
| 60 | 0.000 |
| 120 | 0.337 |
| 180 | 0.165 |
| 240 | 0.190 |
| 300 | 0.016 |